Reaction energies (computed, isolated molecules, 298.15 K, ±0.7 kcal/mol)

reaction: reaction enthalpy (kcal/mol) | Gibbs energy of reaction (kcal/mol)
CC(C)C=[N+]=[N-] + ClCl (chlorine) → CC(C)(Cl)C=[N+]=[N-] + Cl (hydrogen chloride): -33.3 | -32.5
CC(C)C=[N+]=[N-] + O (water) → CC(C)CO + N#N (nitrogen): -57.6 | -56.8
CC(C)C=[N+]=[N-] + ClCl (chlorine) → CC(C=[N+]=[N-])CCl + Cl (hydrogen chloride): -28.8 | -28.3
CC(C)C=[N+]=[N-] + C (methane) → CC=[N+]=[N-] + CCC (propane): 4.5 | 2.2
COc1ccc(C=[N+]=[N-])cc1 + ClCl (chlorine) → [N-]=[N+]=Cc1ccc(OCCl)cc1 + Cl (hydrogen chloride): -30.2 | -29.5
COc1ccc(C=[N+]=[N-])cc1 + O (water) → COc1ccc(CO)cc1 + N#N (nitrogen): -52.5 | -52.1
COc1ccc(C=[N+]=[N-])cc1 + ClCl (chlorine) → COc1ccc(C=[N+]=[N-])c(Cl)c1 + Cl (hydrogen chloride): -29.6 | -28.9
COc1ccc(C=[N+]=[N-])cc1 + O[N+](=O)[O-] (nitric acid) → COc1ccc(C=[N+]=[N-])c([N+](=O)[O-])c1 + O (water): -29.0 | -27.1
COc1ccc(C=[N+]=[N-])cc1 + O[N+](=O)[O-] (nitric acid) → COc1ccc(C=[N+]=[N-])cc1[N+](=O)[O-] + O (water): -24.6 | -23.3
COc1ccc(C=[N+]=[N-])cc1 + C (methane) → C=[N+]=[N-] (diazomethane) + COc1ccc(C)cc1: 7.0 | 5.0
COc1ccc(C=[N+]=[N-])cc1 + ClCl (chlorine) → COc1ccc(C=[N+]=[N-])cc1Cl + Cl (hydrogen chloride): -27.6 | -27.0